**Conformers (calculated, gas phase, atoms numbered as in the SMILES, hydrogens last, from a machine-learned potential, ±0.4 kJ/mol)**

O=C1N[C@@H](CO)[C@@H]1c1cccs1

conformer: shape | relative energy (kJ/mol)
- 1: N3-C4-C5-O6 52°; C4-C5-O6-H17 -53°; C4-C7-C8-C9 133° | 0.00
- 2: N3-C4-C5-O6 -68°; C4-C5-O6-H17 179°; C4-C7-C8-C9 -114° | 0.43
- 3: N3-C4-C5-O6 -66°; C4-C5-O6-H17 76°; C4-C7-C8-C9 -106° | 2.34
- 4: N3-C4-C5-O6 172°; C4-C5-O6-H17 -180°; C4-C7-C8-C9 -114° | 3.60

O=C1N[C@@H](CO)[C@H]1c1ccncc1

- 1: N3-C4-C5-O6 177°; C4-C5-O6-H18 -77°; C4-C7-C8-C9 86° | 0.00
- 2: N3-C4-C5-O6 -67°; C4-C5-O6-H18 175°; C4-C7-C8-C9 96° | 0.22
- 3: N3-C4-C5-O6 46°; C4-C5-O6-H18 75°; C4-C7-C8-C9 113° | 1.83
- 4: N3-C4-C5-O6 -63°; C4-C5-O6-H18 -78°; C4-C7-C8-C9 -73° | 3.77
- 5: N3-C4-C5-O6 -66°; C4-C5-O6-H18 83°; C4-C7-C8-C9 -76° | 3.95

O=C1N[C@@H](Cc2ccccc2)[C@@H]1C1CCC1

- 1: N3-C4-C5-C6 -66°; C4-C5-C6-C7 93°; C4-C12-C13-C14 -56° | 0.00
- 2: N3-C4-C5-C6 171°; C4-C5-C6-C7 78°; C4-C12-C13-C14 -56° | 0.43
- 3: N3-C4-C5-C6 171°; C4-C5-C6-C7 80°; C4-C12-C13-C14 -162° | 0.50
- 4: N3-C4-C5-C6 173°; C4-C5-C6-C7 79°; C4-C12-C13-C14 -46° | 0.79
- 5: N3-C4-C5-C6 -67°; C4-C5-C6-C7 93°; C4-C12-C13-C14 60° | 2.47

O=C1N[C@@H](Cc2ccccc2)[C@H]1C1CCC1

- 1: N3-C4-C5-C6 -66°; C4-C5-C6-C7 94°; C4-C12-C13-C14 -76° | 0.00
- 2: N3-C4-C5-C6 176°; C4-C5-C6-C7 -119°; C4-C12-C13-C14 65° | 1.10
- 3: N3-C4-C5-C6 -67°; C4-C5-C6-C7 92°; C4-C12-C13-C14 -82° | 2.03
- 4: N3-C4-C5-C6 -64°; C4-C5-C6-C7 -84°; C4-C12-C13-C14 71° | 2.75
- 5: N3-C4-C5-C6 174°; C4-C5-C6-C7 -123°; C4-C12-C13-C14 -90° | 4.70

O=C1N[C@@H](Cc2ccccc2)[C@@H]1[N+](=O)[O-]

- 1: N3-C4-C5-C6 -65°; C4-C5-C6-C7 94°; C4-C12-N13-O14 143° | 0.00
- 2: N3-C4-C5-C6 171°; C4-C5-C6-C7 -103°; C4-C12-N13-O14 147° | 1.59
- 3: N3-C4-C5-C6 58°; C4-C5-C6-C7 98°; C4-C12-N13-O14 142° | 3.32

O=C1N[C@@H](Cl)[C@@H]1C1CCC1

conformer: shape; relative energy (kJ/mol)
- 1: C4-C6-C7-C8 -57°; 0.00
- 2: C4-C6-C7-C8 -45°; 2.40
- 3: C4-C6-C7-C8 -176°; 2.97
- 4: C4-C6-C7-C8 -60°; 3.94
- 5: C4-C6-C7-C8 -179°; 4.00